Bond dissociation enthalpies (calculated, gas phase, 298.15 K, ±1.9 kJ/mol):

C=C(C)CSC(C)=O:

bond	radicals formed	bond dissociation enthalpy (kJ/mol)
C-S	[CH2]C(=C)C + CC(=O)[S]	272
C-S	C=C(C)C[S] + C[C]=O	318
C-C	C=C(C)CS[C]=O + [CH3]	349
C-H	C=C(C)[CH]SC(C)=O + [H]	355
C-H	[CH2]C(=C)CSC(C)=O + [H]	374
C-C	C=[C]C + [CH2]SC(C)=O	390
C-H	[CH2]C(=O)SCC(=C)C + [H]	406
C-C	C=[C]CSC(C)=O + [CH3]	418
C-H	[CH]=C(C)CSC(C)=O + [H]	470

N#CC[SiH2]C1CO1:

bond	radicals formed	bond dissociation enthalpy (kJ/mol)
C-Si	[CH2]C#N + [SiH2]C1CO1	349
C-Si	N#CC[SiH2] + [CH]1CO1	382
Si-H	N#CC[SiH]C1CO1 + [H]	391
C-H	N#C[CH][SiH2]C1CO1 + [H]	392
C-H	N#CC[SiH2][C]1CO1 + [H]	404
C-H	N#CC[SiH2]C1[CH]O1 + [H]	434
C-C	[C]#N + [CH2][SiH2]C1CO1	503

C1CCC2CSCC2C1:

bond	radicals formed	bond dissociation enthalpy (kJ/mol)
C-H	[CH]1SCC2CCCCC12 + [H]	385
C-H	C1CCC2CSC[C]2C1 + [H]	406
C-H	[CH]1CCC2CSCC2C1 + [H]	414
C-H	[CH]1CCCC2CSCC12 + [H]	417